Computed conformers of CC(C)(C/C=N\O)[C@@H]1CSC[C@@H]1S(=O)(=O)c1c[nH]nn1 (gas phase, atoms numbered as in the SMILES, hydrogens last, machine-learned potential, ±0.1 kcal/mol):

conformer: shape | energy above the lowest (kcal/mol)
1: C1-C2-C4-C5 54°; C2-C4-C5-N6 102°; C5-N6-O7-H30 179°; C1-C2-C8-C9 170°; C11-C12-S13-O14 54° | 0.00
2: C1-C2-C4-C5 -60°; C2-C4-C5-N6 -123°; C5-N6-O7-H30 -178°; C1-C2-C8-C9 -67°; C11-C12-S13-O14 50° | 0.33
3: C1-C2-C4-C5 -60°; C2-C4-C5-N6 -103°; C5-N6-O7-H30 -178°; C1-C2-C8-C9 49°; C11-C12-S13-O14 164° | 1.47
4: C1-C2-C4-C5 54°; C2-C4-C5-N6 101°; C5-N6-O7-H30 -179°; C1-C2-C8-C9 170°; C11-C12-S13-O14 -59° | 1.57
5: C1-C2-C4-C5 -59°; C2-C4-C5-N6 176°; C5-N6-O7-H30 -171°; C1-C2-C8-C9 -42°; C11-C12-S13-O14 62° | 2.03